Geometry, computed (isolated molecules, Å, at the energy minimum)

47
C15H28N2OS
H -0.6511 0.6878 -3.6868
H 0.2277 -0.3335 -1.9425
H -4.0986 0.1180 -4.9547
H 2.4459 -3.5200 3.3603
H 3.4429 0.5055 4.0877
N -3.9875 1.1237 -4.9576
H -0.7584 -0.7014 0.9269
H -3.8967 2.8306 -1.1701
C 1.2609 -0.2221 1.1713
C -4.3754 1.6732 -3.6608
H -4.5857 1.4800 -5.6900
H 0.6496 -1.8093 2.4308
H 1.9472 -2.9023 0.8256
C 4.4434 -2.7078 3.1945
H -2.0430 2.3132 -4.0011
H 0.5921 1.6486 -0.5370
H 5.1236 -2.4384 2.3803
C 4.2323 -1.4935 4.0906
C 1.5785 -1.3038 2.1592
C -3.3284 1.3232 -2.6016
H 4.9465 -3.4864 3.7707
H 3.7243 -1.7925 5.0100
H -4.8887 1.3832 -1.1106
H -1.9000 2.9190 -2.3693
C -0.6094 0.3247 -1.7073
C 3.4021 -0.3866 3.4627
C -1.9909 2.0044 -2.9583
H -1.5071 2.8232 -0.3980
H -4.4332 2.7603 -3.7596
O 2.0341 -0.7551 3.3933
S -3.0412 1.1103 0.2491
H 3.4203 -4.2167 2.0788
H 3.3171 -1.8348 0.9859
C -3.8640 1.7399 -1.2333
H -3.2011 0.2363 -2.6155
H -1.4841 -0.3186 -1.5431
H -1.1646 2.1764 1.1941
N -0.7599 1.2273 -2.8403
C -1.4091 1.9003 0.1685
C 0.0561 -0.0433 0.6313
H 2.0820 0.4299 0.8834
H 3.7916 -0.1123 2.4771
C 3.1685 -3.2789 2.5767
H 5.2041 -1.0844 4.3789
C 2.5300 -2.3375 1.5554
H -5.3600 1.3300 -3.3233
C -0.2825 1.0103 -0.3822
SMILES: NC[C@H]1CNC[C@H](/C=C/[C@H]2CCCCCO2)CSC1

47
C15H28N2OS
C -3.6574 1.7782 -0.8827
H 1.7665 -1.9514 -0.6881
O 2.2960 -0.2472 0.3593
H -1.5366 3.3415 -3.1255
H 2.2898 -0.1076 3.7001
H 1.1225 0.5870 1.7296
N -3.3343 4.3167 -2.4739
H 5.2376 -2.5075 1.7408
H -2.4332 -0.9548 -2.6908
H -0.2919 -1.3651 -1.4989
C 0.7554 -1.4938 1.8346
H -0.9346 1.2059 -1.5280
H -4.3272 2.6322 -0.7932
C 4.4373 -1.7996 1.5188
C -1.2755 -1.1980 -1.0378
C -2.3509 -0.0014 0.9513
H -2.2780 -0.0616 2.0378
C 3.7505 -1.4254 2.8303
H -4.2517 0.8686 -0.9124
H -1.0616 -2.4460 1.4598
H -3.2150 -0.5902 0.6413
H 1.0679 -2.3023 2.4849
H 3.2449 -1.1040 -1.1502
H 3.3513 0.6593 2.5294
C -2.8346 1.9293 -2.1612
N -2.1813 -0.4258 -1.8694
H -3.5244 1.7548 -2.9973
C 2.7837 -0.2505 2.7348
S -2.7132 1.7554 0.6648
C -1.0505 -0.5511 0.3363
H -3.7402 4.2360 -3.3972
H -1.2477 0.9271 -3.2282
H -0.3486 0.2754 0.2300
H -2.9678 5.2554 -2.3995
H 3.2338 -2.3104 3.2129
H -1.7196 3.5784 -1.3911
H 2.8114 -3.1189 1.0601
H -1.7340 -2.1788 -0.8870
H 4.5077 -1.1740 3.5755
C -0.4456 -1.5742 1.2540
C 3.4766 -2.4412 0.5206
C -2.2650 3.3339 -2.3051
H 4.0283 -3.0588 -0.1916
C 2.6576 -1.4483 -0.2993
C 1.7045 -0.3342 1.6598
C -1.7090 0.9047 -2.2347
H 4.9061 -0.9173 1.0759
SMILES: NC[C@H]1CNC[C@H](/C=C\[C@H]2CCCCCO2)CSC1

32
C15H14FNO
C -2.1523 -1.0669 -2.2339
F -2.8231 -0.4018 -4.3813
H -1.6353 2.6592 -1.3343
C 2.5242 -1.4550 2.6108
C -1.5070 0.6315 -0.6304
H 2.6227 -3.5823 2.3231
C -2.3947 -0.0650 -3.1543
C 2.3848 -2.6282 1.8748
C 0.2220 1.8503 0.7881
C -1.7693 1.6160 -1.5848
C -1.0422 0.9930 0.7519
H 2.2695 1.8543 0.1688
C -1.7116 -0.7053 -0.9654
H -2.4255 2.0226 -3.6044
O -2.4823 1.4094 2.4537
H 1.8378 -3.4686 -0.0226
H -1.5157 -1.4732 -0.2291
C 1.6381 -1.3324 -0.0154
H -0.9142 0.0957 1.3594
C 2.2195 -0.2291 2.0324
C 1.4141 1.1791 0.1032
C -2.2153 1.2742 -2.8552
N -2.1177 1.8292 1.3846
H 0.0190 2.8123 0.3139
H -2.3119 -2.0989 -2.5080
H 1.1941 1.0442 -0.9566
C 1.9433 -2.5635 0.5592
C 1.7700 -0.1518 0.7126
H 2.8718 -1.4952 3.6335
H 2.3359 0.6786 2.6115
H 1.2907 -1.2868 -1.0398
H 0.4606 2.0546 1.8341
SMILES: O=N[C@H](CCc1ccccc1)c1ccc(F)cc1